Reaction enthalpies from bond strengths (calculated, isolated molecules, 298.15 K, bond dissociation enthalpies in kcal/mol, machine-learned potential, ±0.5 kcal/mol)

CSc1csc(SC)n1 + chlorine, ClCl → hydrogen chloride, Cl + CSc1nc(SC)c(Cl)s1; broken H-C in CSc1csc(SC)n1 119.2, Cl-Cl in chlorine, ClCl 57.8; formed H-Cl in hydrogen chloride, Cl 103.0, C-Cl in CSc1nc(SC)c(Cl)s1 98.5; ΔH 177.0 - 201.5 = -24.5 kcal/mol

CSc1cscn1 + hydrogen fluoride, F → fluoromethane, CF + Sc1cscn1; broken C-S in CSc1cscn1 67.7, F-H in hydrogen fluoride, F 136.3; formed C-F in fluoromethane, CF 110.3, S-H in Sc1cscn1 80.7; ΔH 204.0 - 191.0 = 13.0 kcal/mol

CSc1nc(Br)cs1 + ammonia, N → CSc1nc(N)cs1 + hydrogen bromide, Br; broken C-Br in CSc1nc(Br)cs1 82.0, N-H in ammonia, N 107.2; formed C-N in CSc1nc(N)cs1 106.8, Br-H in hydrogen bromide, Br 87.2; ΔH 189.2 - 194.0 = -4.8 kcal/mol

CSc1nc(C)cs1 + chloromethane, CCl → methane, C + CSc1nc(CCl)cs1; broken H-C in CSc1nc(C)cs1 89.9, C-Cl in chloromethane, CCl 83.6; formed H-C in methane, C 104.7, C-Cl in CSc1nc(CCl)cs1 71.0; ΔH 173.5 - 175.7 = -2.2 kcal/mol

CSc1nc(C=O)cs1 + ammonia, N → CSc1nc(N)cs1 + formaldehyde, C=O; broken C-C in CSc1nc(C=O)cs1 100.5, N-H in ammonia, N 107.2; formed C-N in CSc1nc(N)cs1 106.8, C-H in formaldehyde, C=O 88.1; ΔH 207.7 - 194.9 = 12.8 kcal/mol